Deprotonation enthalpies of C#CC1(C=O)CCCC1P(C)CC (computed, isolated molecules, 298.15 K, machine-learned potential, ±0.02 eV):

{"ion_formed": "[C-]#CC1(C=O)CCCC1P(C)CC", "atom": "C", "deprotonation_enthalpy_ev": 15.906}